Geometry and vibrations, computed (isolated molecules, Å, at the energy minimum)

CCO[C@]1(C)CC[C@@H]2CN(C(N)=O)[C@H]2C1, C11H20N2O2:

35
CCO[C@]1(C)CC[C@@H]2CN(C(N)=O)[C@H]2C1 C11H20N2O2
C 0.745 3.252 -1.531
H 2.546 -3.827 -2.494
C -2.665 1.475 0.406
C 1.469 -2.278 0.942
C 1.339 -2.510 -1.582
H -1.678 0.077 2.439
C -0.892 0.680 1.976
H 1.531 -3.235 1.456
H 2.200 -4.225 -0.878
H 1.724 2.920 -1.192
H -2.700 2.432 0.926
C 0.401 -1.272 1.417
H 0.931 -0.216 -0.378
H 0.816 3.518 -2.584
H 0.007 1.278 -1.931
N 2.286 -3.509 -1.577
H -2.969 1.628 -0.629
H -3.385 0.800 0.867
O -0.290 1.838 0.044
C 0.466 -0.006 2.231
C -1.182 -0.426 -0.328
H 0.591 -0.181 3.300
C -1.264 0.887 0.493
C -0.273 2.153 -1.338
H 1.279 0.635 1.891
H 0.466 4.138 -0.963
H -0.916 1.662 2.449
H 2.464 -1.842 0.826
H -1.379 -0.232 -1.381
N 0.730 -2.299 -0.360
C 0.194 -0.958 -0.054
O 1.067 -1.855 -2.570
H -1.942 -1.121 0.033
H -1.260 2.486 -1.672
H -0.455 -1.867 1.748

Vibrational wavenumbers, cm⁻¹: 44, 56, 75, 88, 122, 156, 165, 230, 241, 249, 273, 286, 299, 328, 352, 369, 426, 440, 451, 485, 499, 522, 536, 569, 606, 660, 737, 789, 804, 827, 833, 864, 904, 932, 950, 960, 982, 1011, 1023, 1040, 1070, 1096, 1111, 1120, 1127, 1143, 1154, 1168, 1188, 1189, 1195, 1221, 1239, 1274, 1279, 1286, 1297, 1318, 1320, 1334, 1349, 1382, 1402, 1407, 1407, 1434, 1446, 1451, 1476, 1491, 1496, 1500, 1503, 1506, 1512, 1516, 1538, 1630, 1765, 3008, 3016, 3029, 3031, 3038, 3038, 3048, 3049, 3049, 3054, 3088, 3102, 3109, 3112, 3119, 3123, 3130, 3133, 3587, 3709
Zero-point energy: 814.0 kJ/mol
Entropy at 298.15 K (vibrations below 60 cm^-1 counted as 60): 510.0 J/(mol K)
Rotational constants (GHz): 0.872, 0.425, 0.346

CCO[C@]1(C)CC[C@@H]2CN(C(N)=O)[C@@H]2C1, C11H20N2O2:

35
CCO[C@]1(C)CC[C@@H]2CN(C(N)=O)[C@@H]2C1 C11H20N2O2
H 3.594 3.296 -0.097
C 3.045 2.682 0.615
C 1.656 2.392 0.095
H -0.114 -3.947 -2.560
H 0.281 -3.135 -3.994
C -1.162 -1.753 0.744
O 0.989 1.626 1.082
C -1.292 2.294 0.548
C -0.513 -1.936 -2.602
C -0.564 -2.815 -0.206
H -0.464 -1.676 2.792
N -1.022 -1.995 -1.336
H 0.735 -0.235 -0.517
H 1.711 1.846 -0.851
C -0.242 0.254 -0.510
H -2.134 -2.062 1.124
H -1.350 2.900 1.452
O -0.619 -0.954 -3.315
C -0.317 -1.145 1.851
N 0.151 -3.083 -2.999
H 1.122 3.328 -0.090
H -2.304 -0.411 -0.668
C -0.725 0.318 1.980
H 0.525 -2.890 -0.145
H -0.997 2.930 -0.285
C -0.318 1.141 0.747
H -0.316 0.842 -1.423
H 2.989 3.213 1.563
H -0.273 0.792 2.850
C -1.312 -0.825 -0.494
H 3.593 1.755 0.771
H -1.810 0.369 2.106
H 0.746 -1.208 1.610
H -2.286 1.905 0.328
H -1.002 -3.813 -0.165

Vibrational wavenumbers, cm⁻¹: 34, 49, 61, 100, 112, 133, 151, 192, 235, 250, 259, 307, 327, 332, 348, 377, 399, 426, 459, 484, 516, 533, 540, 579, 617, 678, 752, 782, 785, 826, 840, 859, 919, 938, 950, 961, 973, 1009, 1029, 1042, 1072, 1086, 1107, 1120, 1132, 1154, 1157, 1164, 1188, 1198, 1201, 1212, 1240, 1273, 1279, 1284, 1303, 1314, 1319, 1326, 1358, 1386, 1391, 1393, 1402, 1409, 1432, 1453, 1485, 1492, 1493, 1497, 1507, 1509, 1514, 1524, 1537, 1632, 1758, 3011, 3024, 3030, 3036, 3038, 3047, 3048, 3050, 3070, 3077, 3086, 3101, 3103, 3113, 3117, 3126, 3128, 3133, 3581, 3702
Zero-point energy: 814.0 kJ/mol
Entropy at 298.15 K (vibrations below 60 cm^-1 counted as 60): 514.2 J/(mol K)
Rotational constants (GHz): 0.886, 0.391, 0.334

CCO[C@]1(C)CCSC[C@H]1[C@H](N)CCO, C11H23NO2S:

38
CCO[C@]1(C)CCSC[C@H]1[C@H](N)CCO C11H23NO2S
C -0.718 -2.632 0.341
H -0.209 0.356 2.685
H 3.174 2.246 2.005
H -0.513 0.700 -3.749
H -1.627 -4.451 -0.353
C 0.407 -0.394 0.733
H 0.220 2.460 -2.157
O -3.066 -3.336 0.509
H 1.231 -1.014 0.372
N -2.096 -0.789 1.133
H 0.181 -2.869 -0.234
H 1.145 0.101 -3.859
C 0.844 1.580 -2.336
H -2.295 0.201 1.113
H -2.068 -3.018 -1.280
S 2.174 0.271 2.788
C 0.549 -0.296 2.250
H 1.450 2.491 2.244
H -0.553 -2.987 1.363
C -1.886 -3.396 -0.266
H 1.890 1.897 -2.293
H -1.949 -1.041 2.103
C -0.906 -1.117 0.330
C 1.970 1.556 0.354
H 2.079 2.507 -0.175
C 2.193 1.803 1.838
H 2.741 0.877 -0.016
C -0.521 1.952 0.290
C 0.536 0.987 -3.690
H -0.270 2.944 -0.084
H 0.745 1.709 -4.477
H 0.423 -1.284 2.696
H -1.131 -0.824 -0.696
H -0.712 2.050 1.358
C 0.603 0.954 0.010
H -3.184 -2.399 0.722
H -1.437 1.630 -0.204
O 0.587 0.575 -1.372

Vibrational wavenumbers, cm⁻¹: 40, 46, 53, 72, 94, 122, 155, 169, 210, 227, 239, 255, 268, 282, 289, 309, 318, 333, 343, 407, 432, 434, 452, 488, 527, 606, 633, 699, 703, 733, 793, 811, 828, 850, 882, 886, 896, 931, 953, 968, 982, 990, 1020, 1042, 1045, 1085, 1106, 1118, 1121, 1132, 1145, 1165, 1179, 1187, 1188, 1204, 1239, 1255, 1265, 1300, 1306, 1313, 1323, 1345, 1350, 1373, 1376, 1395, 1398, 1402, 1409, 1430, 1432, 1469, 1472, 1478, 1485, 1487, 1492, 1506, 1510, 1515, 1519, 1536, 1656, 2982, 3009, 3018, 3028, 3038, 3043, 3045, 3048, 3048, 3050, 3068, 3082, 3084, 3086, 3095, 3107, 3115, 3124, 3129, 3134, 3498, 3593, 3676
Zero-point energy: 894.7 kJ/mol
Entropy at 298.15 K (vibrations below 60 cm^-1 counted as 60): 548.5 J/(mol K)
Rotational constants (GHz): 0.566, 0.396, 0.270

CCO[C@]1(C)CCSC[C@@H]1[C@@H](N)CCO, C11H23NO2S:

38
CCO[C@]1(C)CCSC[C@@H]1[C@@H](N)CCO C11H23NO2S
C -0.178 3.123 -0.534
H -1.188 -1.703 1.308
C -0.698 1.738 -0.895
H -0.341 -0.994 -1.887
H -1.709 1.827 -1.300
H 3.722 -0.135 -0.090
H 0.469 -0.143 1.794
C -1.779 1.261 1.312
H 2.333 -1.650 -2.263
H 0.478 -1.963 0.129
C -2.215 -2.616 -0.357
C 1.405 -1.618 -0.320
C 1.682 -0.134 0.012
C 1.138 1.854 1.489
H -1.321 -3.038 -0.813
H 1.699 0.427 -0.922
C 0.620 0.520 0.930
H -2.783 -1.030 0.971
H -2.897 -2.321 -1.152
H -1.561 2.280 1.614
N 3.013 0.054 0.607
H -0.083 3.727 -1.436
H -2.694 -3.388 0.244
H 1.205 -2.973 -1.976
H 2.199 -2.228 0.117
O -1.295 -0.439 -0.339
H -2.777 1.250 0.873
H -0.865 3.646 0.132
C -1.877 -1.422 0.505
C 1.370 -1.902 -1.813
S 1.469 3.077 0.203
O 0.394 -1.141 -2.497
H 3.157 -0.623 1.347
H -0.075 1.305 -1.677
H 2.094 1.699 1.976
H 0.444 2.270 2.217
C -0.772 0.757 0.279
H -1.782 0.644 2.210

Vibrational wavenumbers, cm⁻¹: 42, 88, 89, 106, 121, 134, 164, 188, 207, 218, 231, 250, 268, 294, 310, 326, 346, 360, 373, 420, 434, 466, 468, 514, 528, 565, 609, 639, 682, 724, 751, 805, 828, 837, 860, 867, 920, 943, 946, 958, 981, 1000, 1029, 1033, 1039, 1092, 1100, 1108, 1117, 1130, 1141, 1152, 1158, 1189, 1203, 1217, 1241, 1248, 1260, 1287, 1300, 1306, 1315, 1318, 1354, 1371, 1377, 1386, 1391, 1404, 1411, 1429, 1433, 1461, 1463, 1481, 1486, 1498, 1500, 1507, 1512, 1518, 1527, 1542, 1653, 2977, 2996, 3010, 3039, 3041, 3045, 3047, 3051, 3052, 3064, 3077, 3089, 3100, 3112, 3118, 3128, 3132, 3140, 3149, 3155, 3480, 3574, 3698
Zero-point energy: 896.1 kJ/mol
Entropy at 298.15 K (vibrations below 60 cm^-1 counted as 60): 530.4 J/(mol K)
Rotational constants (GHz): 0.699, 0.454, 0.360

CCO[C@]1(C)CN[C@H](CBr)[C@@H]1[N+](=O)[O-], C8H15BrN2O3:

29
CCO[C@]1(C)CN[C@H](CBr)[C@@H]1[N+](=O)[O-] C8H15BrN2O3
H -2.415 -0.462 -0.775
C -1.009 2.458 1.954
H -0.044 2.933 1.835
H 2.864 -2.212 -1.983
C 2.617 -2.373 -0.935
C -1.260 1.400 0.898
N 1.128 0.575 1.221
H -1.517 -1.921 -0.356
N -1.249 2.020 -0.437
C -0.409 1.221 -1.331
O 1.577 1.649 0.851
C -1.498 -1.020 -0.967
C -0.276 0.226 0.836
Br -1.054 1.668 3.733
H 2.838 -3.408 -0.680
H -0.850 1.149 -2.324
H 3.236 -1.720 -0.325
H -1.486 -1.306 -2.018
O 1.751 -0.267 1.848
O 0.924 -0.733 -1.103
H 0.917 -2.199 0.366
C 1.157 -2.080 -0.694
H -0.547 -0.589 1.497
H 0.584 1.658 -1.418
H 0.523 -2.757 -1.272
C -0.280 -0.154 -0.672
H -2.233 0.948 1.116
H -1.801 3.199 1.930
H -2.189 2.097 -0.794

Vibrational wavenumbers, cm⁻¹: 38, 52, 68, 85, 122, 147, 166, 183, 216, 233, 254, 265, 284, 309, 343, 363, 388, 427, 476, 490, 603, 652, 676, 700, 752, 796, 832, 865, 885, 899, 915, 931, 955, 984, 1004, 1044, 1093, 1119, 1138, 1148, 1162, 1181, 1187, 1221, 1224, 1248, 1262, 1311, 1319, 1342, 1347, 1374, 1385, 1405, 1407, 1416, 1437, 1457, 1487, 1493, 1496, 1504, 1508, 1516, 1529, 1615, 3020, 3021, 3044, 3050, 3064, 3072, 3122, 3124, 3124, 3131, 3131, 3141, 3156, 3202, 3574
Zero-point energy: 632.3 kJ/mol
Entropy at 298.15 K (vibrations below 60 cm^-1 counted as 60): 512.2 J/(mol K)
Rotational constants (GHz): 0.904, 0.322, 0.281

CCO[C@]1(C)CN[C@@H](CBr)[C@@H]1[N+](=O)[O-], C8H15BrN2O3:

29
CCO[C@]1(C)CN[C@@H](CBr)[C@@H]1[N+](=O)[O-] C8H15BrN2O3
O -1.542 -2.148 0.226
H -2.088 1.832 1.170
C 0.570 1.549 0.882
H 1.657 1.504 0.900
H 1.752 -2.004 -1.036
C -3.603 0.668 0.174
H -1.933 0.078 1.386
C 0.033 0.618 -0.196
H 0.326 -1.082 1.221
O -0.513 -1.989 -1.674
C 1.775 -1.090 -0.442
C 2.863 -1.215 0.610
H 0.200 0.372 -2.311
H 3.840 -1.276 0.144
C 0.388 -0.859 0.161
H 0.974 1.859 -1.709
Br 2.641 -2.845 1.646
O -1.332 0.807 -0.462
N 2.053 0.105 -1.252
H 2.524 -0.138 -2.110
C -2.195 0.864 0.674
H -3.847 1.423 -0.572
H 0.191 1.293 1.870
N -0.632 -1.750 -0.483
H -3.709 -0.316 -0.276
H 2.846 -0.390 1.315
H -4.309 0.754 0.999
C 0.794 0.805 -1.502
H 0.274 2.570 0.645

Vibrational wavenumbers, cm⁻¹: 35, 54, 77, 86, 108, 154, 168, 189, 201, 238, 256, 273, 281, 308, 349, 368, 410, 429, 449, 481, 587, 643, 680, 696, 765, 825, 834, 856, 877, 903, 932, 966, 975, 1002, 1013, 1048, 1095, 1108, 1123, 1144, 1170, 1182, 1188, 1213, 1229, 1241, 1254, 1303, 1316, 1318, 1332, 1376, 1394, 1404, 1407, 1413, 1436, 1454, 1483, 1493, 1501, 1505, 1509, 1525, 1529, 1616, 3022, 3041, 3047, 3050, 3067, 3069, 3104, 3107, 3128, 3130, 3138, 3141, 3144, 3176, 3571
Zero-point energy: 632.3 kJ/mol
Entropy at 298.15 K (vibrations below 60 cm^-1 counted as 60): 511.6 J/(mol K)
Rotational constants (GHz): 0.851, 0.306, 0.281